Geometry and vibrations of Cc1ccc2c(CN)c[nH]c2c1, C10H12N2 (computed, gas phase, Å, at the energy minimum):

24
C10H12N2
H 1.450 -2.503 0.945
N 2.247 0.111 0.148
C -0.656 -2.105 0.813
H -1.262 2.279 -2.112
C 0.043 0.495 0.014
C -1.310 0.144 0.120
H 0.879 3.772 -0.797
H 0.153 2.641 -2.794
C 2.071 1.420 -0.249
C 1.018 -0.476 0.316
H -1.659 -3.441 2.165
N -0.518 2.966 -2.110
H -0.214 -4.121 1.417
H -0.640 3.305 -0.070
H -2.089 0.865 -0.095
H 3.131 -0.336 0.297
H 2.919 2.057 -0.432
H -1.702 -3.955 0.485
C 0.736 1.703 -0.347
H -2.683 -1.417 0.601
C -1.078 -3.482 1.244
C 0.685 -1.773 0.715
C -1.641 -1.138 0.514
C 0.118 2.991 -0.788

Harmonic vibrations (cm^-1): 64, 72, 87, 150, 184, 226, 260, 293, 318, 361, 430, 445, 464, 481, 595, 610, 635, 680, 769, 772, 801, 813, 822, 862, 889, 917, 950, 962, 1023, 1063, 1079, 1095, 1105, 1147, 1174, 1184, 1264, 1278, 1323, 1363, 1366, 1381, 1396, 1417, 1435, 1489, 1492, 1495, 1504, 1546, 1597, 1622, 1668, 1677, 3036, 3046, 3091, 3100, 3123, 3167, 3172, 3184, 3250, 3492, 3572, 3696
Zero-point energy: 5.519 eV
Entropy at 298.15 K (vibrations below 60 cm^-1 counted as 60): 433.5 J/(mol K)
Rotational constants (GHz): 1.946, 0.637, 0.499